**Calculated conformers of CC(=O)OCC(=O)/C=C\CC#N (gas phase, atoms numbered as in the SMILES, hydrogens last, ±0.1 kcal/mol)**

conformer: shape, energy above the lowest (kcal/mol)
1: C1-C2-O4-C5 173°; C2-O4-C5-C6 -73°; O4-C5-C6-O7 -2°; C5-C6-C8-C9 -174°; C8-C9-C10-C11 175°, 0.00
2: C1-C2-O4-C5 -172°; C2-O4-C5-C6 74°; O4-C5-C6-O7 1°; C5-C6-C8-C9 -180°; C8-C9-C10-C11 180°, 0.01
3: C1-C2-O4-C5 -174°; C2-O4-C5-C6 72°; O4-C5-C6-O7 3°; C5-C6-C8-C9 171°; C8-C9-C10-C11 -170°, 0.03
4: C1-C2-O4-C5 -173°; C2-O4-C5-C6 74°; O4-C5-C6-O7 2°; C5-C6-C8-C9 -176°; C8-C9-C10-C11 174°, 0.04
5: C1-C2-O4-C5 -179°; C2-O4-C5-C6 -66°; O4-C5-C6-O7 157°; C5-C6-C8-C9 159°; C8-C9-C10-C11 -152°, 0.78